## Bond dissociation enthalpy by substituent (calculated, gas phase, 298.15 K, machine-learned potential, ±0.02 eV)

| substituent | molecule | product | bond dissociation enthalpy (eV) |
| --- | --- | --- | --- |
| bromo | CC(=O)OC(Br)CO | [CH2]C(=O)OC(Br)CO + [H] | 4.272 |
| H | CC(=O)OCCO | [CH2]C(=O)OCCO + [H] | 4.274 |
| 2-furyl | CC(=O)OC(CO)c1ccco1 | [CH2]C(=O)OC(CO)c1ccco1 + [H] | 4.275 |
| trifluoromethoxy | CC(=O)OC(CO)OC(F)(F)F | [CH2]C(=O)OC(CO)OC(F)(F)F + [H] | 4.284 |
| hydroxymethyl | CC(=O)OC(CO)CO | [CH2]C(=O)OC(CO)CO + [H] | 4.325 |

| substituent | molecule | product | bond dissociation enthalpy (eV) |
| --- | --- | --- | --- |
| vinyl | C=CCN(C=O)CC(F)F | [CH2]C=C + O=C[N]CC(F)F | 3.554 |
| H | CN(C=O)CC(F)F | [CH3] + O=C[N]CC(F)F | 4.138 |
| carboxymethyl | O=CN(CCC(=O)O)CC(F)F | O=C[N]CC(F)F + [CH2]CC(=O)O | 4.187 |
| hydroxy | O=CN(CO)CC(F)F | O=C[N]CC(F)F + [CH2]O | 4.225 |
| fluoro | O=CN(CF)CC(F)F | O=C[N]CC(F)F + [CH2]F | 4.344 |

| substituent | molecule | product | bond dissociation enthalpy (eV) |
| --- | --- | --- | --- |
| phenyl | OCCNC(=S)Nc1ccccc1 | [NH]CCO + S=[C]Nc1ccccc1 | 3.900 |
| 4-aminophenyl | Nc1ccc(NC(=S)NCCO)cc1 | Nc1ccc(N[C]=S)cc1 + [NH]CCO | 3.966 |
| benzyl | OCCNC(=S)NCc1ccccc1 | [NH]CCO + S=[C]NCc1ccccc1 | 3.968 |
| cyanomethyl | N#CCNC(=S)NCCO | N#CCN[C]=S + [NH]CCO | 4.012 |
| formyl | O=CNC(=S)NCCO | O=CN[C]=S + [NH]CCO | 4.191 |